## Calculated bond dissociation enthalpy by substituent (gas phase, 298.15 K, machine-learned potential, ±2 kJ/mol)

| substituent | molecule | product | bond dissociation enthalpy (kJ/mol) |
| --- | --- | --- | --- |
| isopropyl | CC(C)CC(O)(O)CCO | CC(C)C[C](O)CCO + [OH] | 407.1 |
| cyano | N#CCC(O)(O)CCO | N#CC[C](O)CCO + [OH] | 415.5 |
| methoxy | COCC(O)(O)CCO | COC[C](O)CCO + [OH] | 416.8 |
| H | CC(O)(O)CCO | C[C](O)CCO + [OH] | 417.7 |
| 4-chlorophenyl | OCCC(O)(O)Cc1ccc(Cl)cc1 | OCC[C](O)Cc1ccc(Cl)cc1 + [OH] | 418.7 |
| propargyl | C#CCCC(O)(O)CCO | C#CCC[C](O)CCO + [OH] | 420.7 |